**Heats of reaction (computed, gas phase, 298.15 K, ±3 kJ/mol)**

reaction: type; heat of reaction (kJ/mol)
N#Cc1cccc(NCCc2ccccc2)c1 + chlorine (ClCl) ⇌ N#Cc1cccc(NC(Cl)Cc2ccccc2)c1 + hydrogen chloride (Cl): chlorination of a saturated carbon; -135
N#Cc1cccc(NCCc2ccccc2)c1 + chlorine (ClCl) ⇌ N#Cc1cccc(NCCc2ccccc2)c1Cl + hydrogen chloride (Cl): chlorination of the aromatic ring; -120
N#Cc1cccc(NCF)c1 + chlorine (ClCl) ⇌ N#Cc1cccc(NC(F)Cl)c1 + hydrogen chloride (Cl): chlorination of a saturated carbon; -118
N#Cc1cccc(NCF)c1 + nitric acid (O[N+](=O)[O-]) ⇌ N#Cc1cc(NCF)ccc1[N+](=O)[O-] + water (O): nitration of the aromatic ring with nitric acid; -103
N#Cc1cccc(NC[N+](=O)[O-])c1 + chlorine (ClCl) ⇌ N#Cc1cccc(NC(Cl)[N+](=O)[O-])c1 + hydrogen chloride (Cl): chlorination of a saturated carbon; -102
N#Cc1cccc(NC[N+](=O)[O-])c1 + chlorine (ClCl) ⇌ N#Cc1ccc(Cl)c(NC[N+](=O)[O-])c1 + hydrogen chloride (Cl): chlorination of the aromatic ring; -122
N#Cc1cccc(NCc2ccccc2)c1 + water (O) ⇌ NC(=O)c1cccc(NCc2ccccc2)c1: addition of water to the C≡N bond; -73
N#Cc1cccc(NCc2ccccc2)c1 + nitric acid (O[N+](=O)[O-]) ⇌ N#Cc1ccc([N+](=O)[O-])c(NCc2ccccc2)c1 + water (O): nitration of the aromatic ring with nitric acid; -129
NC(=O)CNc1cccc(Br)c1 + chlorine (ClCl) ⇌ NC(=O)CNc1cccc(Br)c1Cl + hydrogen chloride (Cl): chlorination of the aromatic ring; -119
NC(=O)CNc1cccc(Br)c1 + nitric acid (O[N+](=O)[O-]) ⇌ NC(=O)CNc1ccc([N+](=O)[O-])c(Br)c1 + water (O): nitration of the aromatic ring with nitric acid; -101
NC(=O)CNc1cccc(C(N)=O)c1 + water (O) ⇌ ammonia (N) + NC(=O)c1cccc(NCC(=O)O)c1: hydrolysis of the C(=O)-N bond; 10
NC(=O)CNc1cccc(C(N)=O)c1 + methane (C) ⇌ CCNc1cccc(C(N)=O)c1 + formamide (NC=O): exchange of groups with methane; 40
NC(=O)CNc1cccc(Cc2ccccc2)c1 + nitric acid (O[N+](=O)[O-]) ⇌ NC(=O)CNc1cccc(Cc2ccccc2)c1[N+](=O)[O-] + water (O): nitration of the aromatic ring with nitric acid; -118
NC(=O)CNc1cccc(Cc2ccccc2)c1 + nitric acid (O[N+](=O)[O-]) ⇌ NC(=O)CNc1cccc(Cc2cccc([N+](=O)[O-])c2)c1 + water (O): nitration of the aromatic ring with nitric acid; -131
NC(=O)CNc1cccc(O)c1 + chlorine (ClCl) ⇌ NC(=O)CNc1ccc(Cl)c(O)c1 + hydrogen chloride (Cl): chlorination of the aromatic ring; -126
NC(=O)CNc1cccc(O)c1 + methane (C) ⇌ CCNc1cccc(O)c1 + formamide (NC=O): exchange of groups with methane; 41
NC(=O)CNc1cccc(S)c1 + water (O) ⇌ ammonia (N) + O=C(O)CNc1cccc(S)c1: hydrolysis of the C(=O)-N bond; 11
NC(=O)CNc1cccc(S)c1 + chlorine (ClCl) ⇌ NC(=O)C(Cl)Nc1cccc(S)c1 + hydrogen chloride (Cl): chlorination of a saturated carbon; -130
NC(=O)CNc1cccc([N+](=O)[O-])c1 + chlorine (ClCl) ⇌ NC(=O)CNc1cccc([N+](=O)[O-])c1Cl + hydrogen chloride (Cl): chlorination of the aromatic ring; -97
NC(=O)CNc1cccc([N+](=O)[O-])c1 + nitric acid (O[N+](=O)[O-]) ⇌ NC(=O)CNc1cccc([N+](=O)[O-])c1[N+](=O)[O-] + water (O): nitration of the aromatic ring with nitric acid; -86
NC(=O)c1cccc(NCC(F)(F)F)c1 + water (O) ⇌ ammonia (N) + O=C(O)c1cccc(NCC(F)(F)F)c1: hydrolysis of the C(=O)-N bond; 1
NC(=O)c1cccc(NCC(F)(F)F)c1 + chlorine (ClCl) ⇌ NC(=O)c1cc(NCC(F)(F)F)ccc1Cl + hydrogen chloride (Cl): chlorination of the aromatic ring; -111
NC(=O)c1cccc(NCC=O)c1 + chlorine (ClCl) ⇌ NC(=O)c1ccc(Cl)c(NCC=O)c1 + hydrogen chloride (Cl): chlorination of the aromatic ring; -121
NC(=O)c1cccc(NCC=O)c1 + nitric acid (O[N+](=O)[O-]) ⇌ NC(=O)c1cc(NCC=O)cc([N+](=O)[O-])c1 + water (O): nitration of the aromatic ring with nitric acid; -127